Tautomers, computed (gas phase, 298.15 K, machine-learned potential, ±0.4 kcal/mol):

tautomer A: tautomer B; ΔH (A to B) (kcal/mol); ΔG (A to B) (kcal/mol)
COCC(=O)OCS: COC=C(O)OCS; 24.8; 24.3